## Bond dissociation enthalpy by substituent (calculated, isolated molecules, 298.15 K, from a machine-learned potential, ±0.6 kcal/mol)

| substituent | molecule | product | bond dissociation enthalpy (kcal/mol) |
| --- | --- | --- | --- |
| 4-methylphenyl | Cc1ccc(CC(CN)CO)cc1 | [CH2]c1ccc(C)cc1 + NC[CH]CO | 78.2 |
| dimethylphosphino | CP(C)CC(CN)CO | [CH2]P(C)C + NC[CH]CO | 85.3 |
| ethyl | CCCC(CN)CO | [CH2]CC + NC[CH]CO | 89.2 |
| methoxymethyl | COCCC(CN)CO | [CH2]COC + NC[CH]CO | 90.2 |
| propargyl | C#CCCC(CN)CO | C#CC[CH2] + NC[CH]CO | 90.3 |